## Calculated geometry and vibrations (gas phase, Å, at the energy minimum)

### C[C@](/C=N/O)(NN)Oc1ccc(O)nn1, C7H11N5O3

Harmonic vibrations (cm^-1): 32, 50, 53, 110, 132, 157, 182, 214, 223, 252, 291, 321, 336, 338, 392, 407, 410, 426, 445, 495, 504, 553, 574, 593, 641, 692, 767, 768, 808, 835, 857, 878, 904, 959, 969, 990, 997, 1031, 1046, 1108, 1118, 1149, 1203, 1224, 1244, 1283, 1306, 1321, 1331, 1388, 1416, 1428, 1440, 1490, 1493, 1506, 1563, 1618, 1662, 1679, 1710, 3071, 3158, 3166, 3170, 3214, 3229, 3458, 3516, 3582, 3779, 3844
Zero-point energy: 126.5 kcal/mol
Entropy at 298.15 K (vibrations below 60 cm^-1 counted as 60): 502.0 J/(mol K)
Rotational constants (GHz): 1.513, 0.295, 0.280

26
C[C@](/C=N/O)(NN)Oc1ccc(O)nn1 C7H11N5O3
C -1.228 -0.567 2.050
C -2.566 -0.709 2.244
N -1.615 0.054 -0.239
H -2.998 -1.005 3.187
H -0.243 -0.067 -1.997
C 1.145 0.400 -0.647
N -2.947 -0.091 -0.044
N 3.413 1.054 -0.232
O 4.707 0.563 -0.021
H 5.220 1.368 0.077
H 1.401 2.225 -1.725
H -0.213 2.013 -1.017
C -0.793 -0.170 0.761
C 0.853 1.870 -0.857
H 0.947 -2.169 -2.497
C 2.595 0.097 -0.395
C -3.393 -0.448 1.131
H 1.172 2.436 0.014
H 2.898 -0.944 -0.364
N 0.806 -1.746 -1.591
O 0.535 -0.048 0.622
H -5.120 -0.358 0.435
H -0.066 -2.102 -1.212
H -0.497 -0.740 2.825
N 0.711 -0.338 -1.793
O -4.725 -0.578 1.287

### C[C@](/C=N/O)(c1ccccc1)c1ccccn1, C14H14N2O

Harmonic vibrations (cm^-1): 24, 46, 60, 73, 99, 170, 195, 227, 259, 295, 301, 330, 334, 371, 386, 400, 409, 411, 473, 519, 570, 620, 626, 637, 678, 711, 755, 761, 773, 808, 852, 859, 909, 930, 953, 974, 980, 986, 989, 1005, 1010, 1014, 1018, 1050, 1068, 1091, 1101, 1115, 1124, 1170, 1173, 1207, 1217, 1233, 1258, 1281, 1296, 1321, 1326, 1362, 1409, 1428, 1468, 1481, 1500, 1502, 1504, 1532, 1621, 1630, 1635, 1650, 1696, 3046, 3127, 3140, 3146, 3172, 3174, 3178, 3188, 3191, 3195, 3206, 3212, 3225, 3844
Zero-point energy: 157.7 kcal/mol
Entropy at 298.15 K (vibrations below 60 cm^-1 counted as 60): 507.6 J/(mol K)
Rotational constants (GHz): 0.573, 0.415, 0.289

31
C[C@](/C=N/O)(c1ccccc1)c1ccccn1 C14H14N2O
H -4.296 -1.220 2.004
H 1.448 -3.310 -2.809
C 0.262 -1.226 -0.424
C 1.338 -2.826 -1.849
C 1.951 -2.521 0.430
C 1.181 3.618 0.857
C -0.758 -0.127 -0.128
H 2.557 -2.768 1.292
H 1.654 4.562 1.090
C 1.815 2.704 0.023
H -2.382 0.940 -1.049
C -0.669 2.092 1.092
H -2.215 -0.708 -1.640
H 1.720 0.782 -0.914
H 2.783 2.935 -0.398
C -1.662 0.175 -1.324
H -0.261 -1.545 -2.489
C -0.038 1.166 0.262
H 2.903 -3.943 -0.871
H -0.567 4.011 2.039
C -0.064 3.308 1.390
N -2.827 -0.710 0.977
C 2.145 -3.179 -0.780
H -1.064 0.550 -2.155
O -3.355 -1.191 2.188
N 1.039 -1.568 0.612
C 1.210 1.487 -0.271
H -1.642 1.863 1.507
C -1.561 -0.619 1.052
H -1.024 -0.894 1.955
C 0.379 -1.835 -1.671

### C[C@](/C=N\O)(c1ccccc1)c1ccccn1, C14H14N2O

Harmonic vibrations (cm^-1): 33, 53, 68, 79, 115, 155, 214, 228, 260, 269, 297, 315, 320, 390, 406, 412, 415, 456, 538, 553, 596, 626, 627, 631, 708, 711, 758, 763, 783, 802, 857, 867, 896, 911, 917, 936, 966, 984, 988, 1004, 1010, 1016, 1019, 1048, 1068, 1084, 1096, 1113, 1122, 1168, 1172, 1175, 1207, 1248, 1264, 1280, 1321, 1329, 1340, 1360, 1376, 1400, 1466, 1480, 1500, 1509, 1512, 1534, 1618, 1631, 1636, 1652, 1698, 3046, 3125, 3153, 3170, 3172, 3181, 3190, 3192, 3199, 3204, 3209, 3212, 3215, 3842
Zero-point energy: 157.9 kcal/mol
Entropy at 298.15 K (vibrations below 60 cm^-1 counted as 60): 502.3 J/(mol K)
Rotational constants (GHz): 0.728, 0.395, 0.304

31
C[C@](/C=N\O)(c1ccccc1)c1ccccn1 C14H14N2O
H -0.032 -3.005 -3.009
H -1.151 -1.318 -4.435
H 0.326 -2.571 -0.624
H 1.160 -1.798 1.261
C -1.195 0.327 -1.472
H 1.623 0.525 -1.008
C -0.359 -2.066 -2.585
H -1.592 1.186 1.942
C 2.661 2.014 0.146
H 3.434 3.441 1.570
C -1.609 0.228 1.442
H -1.525 1.264 -1.043
H -3.627 -1.910 0.991
H 3.395 2.222 -0.620
H -0.514 -2.296 1.601
C -1.406 0.080 -2.822
C 0.740 0.816 0.933
O -2.721 -1.617 0.875
H -1.898 0.824 -3.433
C 2.687 2.691 1.357
N 0.768 1.461 2.104
H 0.318 -1.148 2.667
C -0.152 -1.816 -1.230
C 1.673 1.063 -0.074
C -0.325 -0.277 0.808
H 1.703 2.876 3.260
C -0.567 -0.618 -0.657
N -2.740 -0.360 1.501
C 1.719 2.376 2.300
C 0.191 -1.469 1.636
C -0.986 -1.122 -3.385